## Proton affinities of CC(=O)CNC(=O)OCCl (calculated, isolated molecules, 298.15 K, from a machine-learned potential, ±0.5 kcal/mol)

ion formed	atom	proton affinity (kcal/mol)
CC(=O)CNC(=[OH+])OCCl	O	209.6